Conformers (calculated, gas phase, atoms numbered as in the SMILES, hydrogens last, machine-learned potential, ±0.1 kcal/mol)

**NC[C@H]1c2c(Br)ccc(C(F)(F)F)c2C[C@@H]1S(N)(=O)=O**

conformer	shape	energy above the lowest (kcal/mol)
1	H21-N1-C2-C3 -168°; N1-C2-C3-C4 -60°; C8-C9-C10-F11 7°; C15-C16-S17-N18 -60°; C16-S17-N18-H31 116°	0.00
2	H21-N1-C2-C3 178°; N1-C2-C3-C4 -176°; C8-C9-C10-F11 -114°; C15-C16-S17-N18 -58°; C16-S17-N18-H31 116°	0.78
3	H21-N1-C2-C3 -168°; N1-C2-C3-C4 -52°; C8-C9-C10-F11 -124°; C15-C16-S17-N18 63°; C16-S17-N18-H31 -122°	1.26
4	H21-N1-C2-C3 -58°; N1-C2-C3-C4 175°; C8-C9-C10-F11 -111°; C15-C16-S17-N18 -60°; C16-S17-N18-H31 -116°	1.60
5	H21-N1-C2-C3 -64°; N1-C2-C3-C4 -57°; C8-C9-C10-F11 -114°; C15-C16-S17-N18 -59°; C16-S17-N18-H31 -116°	1.86

**C=C(C)CSSCCC**

conformer	shape	energy above the lowest (kcal/mol)
1	C1-C2-C4-S5 113°; C2-C4-S5-S6 -66°; C4-S5-S6-C7 91°; S5-S6-C7-C8 64°; S6-C7-C8-C9 -179°	0.00
2	C1-C2-C4-S5 -111°; C2-C4-S5-S6 66°; C4-S5-S6-C7 -91°; S5-S6-C7-C8 -178°; S6-C7-C8-C9 -180°	0.67
3	C1-C2-C4-S5 -110°; C2-C4-S5-S6 67°; C4-S5-S6-C7 -92°; S5-S6-C7-C8 177°; S6-C7-C8-C9 -69°	0.89
4	C1-C2-C4-S5 -110°; C2-C4-S5-S6 65°; C4-S5-S6-C7 95°; S5-S6-C7-C8 -65°; S6-C7-C8-C9 -177°	1.07
5	C1-C2-C4-S5 -112°; C2-C4-S5-S6 67°; C4-S5-S6-C7 -91°; S5-S6-C7-C8 -178°; S6-C7-C8-C9 67°	1.11